Geometry and vibrations of CC(C)(C)[C@H]1CCCS1, C8H16S (calculated, gas phase, Å, at the energy minimum)

25
CC(C)(C)[C@H]1CCCS1
H -0.57 -0.34 -3.20
H 2.10 -0.45 -1.65
S -1.53 -1.12 0.79
H 1.84 0.19 1.24
H 1.96 1.17 -0.95
H 0.57 0.11 3.50
H -0.03 -1.74 -2.27
H 0.73 -1.46 2.71
C 0.12 -0.59 0.18
C 0.75 0.19 1.33
H -0.82 1.86 -2.11
C 1.49 0.45 -1.62
C 0.29 -0.47 2.62
H -0.28 2.17 -0.47
H 0.70 -1.51 0.02
C -1.22 -0.59 2.50
H -1.76 1.24 -0.75
H -1.64 -1.34 3.18
C -0.58 -0.80 -2.21
H -1.61 -1.02 -1.95
C 0.06 0.14 -1.18
C -0.75 1.43 -1.12
H 1.48 0.89 -2.62
H -1.71 0.36 2.69
H 0.41 1.22 1.31

Vibrational wavenumbers, cm⁻¹: 57, 78, 192, 222, 240, 264, 276, 299, 319, 335, 376, 424, 481, 497, 532, 691, 706, 788, 867, 889, 927, 949, 952, 962, 972, 999, 1027, 1048, 1058, 1074, 1135, 1182, 1211, 1254, 1260, 1285, 1297, 1304, 1331, 1359, 1382, 1399, 1402, 1428, 1485, 1489, 1490, 1493, 1494, 1507, 1510, 1515, 1526, 3021, 3024, 3026, 3034, 3046, 3049, 3058, 3093, 3096, 3100, 3102, 3104, 3108, 3109, 3120, 3124
Zero-point energy: 595 kJ/mol
Entropy at 298.15 K (vibrations below 60 cm^-1 counted as 60): 411.2 J/(mol K)
Rotational constants (GHz): 2.264, 1.041, 0.875